A distorted molecule, calculated positions (Å) and forces (kJ/mol/Å, ±0.9). Atoms in the order of the SMILES, hydrogens last

## COC(=O)[C@H]1O[C@H]1CC(=O)O

Energy above the relaxed shape: 316.3 kJ/mol

19
positions, forces
C 2.507 -1.454 1.225 -265.9 79.3 -619.0
O 1.574 -0.335 1.466 182.1 -148.4 -63.3
C 1.166 0.236 0.338 -9.2 160.7 -87.6
O 1.471 0.066 -0.840 -16.2 -55.3 233.3
C 0.242 1.315 0.811 -80.1 331.5 187.0
O 0.136 2.597 -0.058 -96.7 -304.1 50.4
C -0.966 1.607 0.067 239.8 -176.1 -341.0
C -1.370 0.645 -1.217 155.7 443.9 506.1
C -1.639 -0.657 -0.829 -513.5 -195.2 9.0
O -1.600 -1.148 0.238 198.5 -131.9 278.0
O -2.497 -1.166 -1.733 -113.9 -464.2 -149.1
H 2.761 -1.876 2.079 96.6 -150.4 382.5
H 3.382 -1.153 0.584 -92.5 -2.5 84.8
H 1.852 -2.184 0.560 159.8 107.1 138.0
H 0.263 1.683 1.946 18.7 -133.6 -256.6
H -1.853 1.973 0.389 -205.9 118.9 185.4
H -2.055 1.233 -1.668 -264.9 78.2 -168.0
H -0.585 0.585 -1.777 467.1 18.5 -353.4
H -2.783 -2.223 -1.554 140.2 423.7 -16.4

Bond to hydrogen, length, relaxed length, force on H away from its neighbour:
C1–H12 0.986 1.083 420.6
C1–H13 1.126 1.086 -120.9
C1–H14 1.185 1.087 -231.8
C5–H15 1.193 1.082 -284.9
C7–H16 1.012 1.085 282.4
C8–H17 1.009 1.089 300.5
C8–H18 0.966 1.089 583.2
O11–H19 1.110 0.965 -442.4